## Heats of reaction (computed, gas phase, 298.15 K, ±0.5 kcal/mol)

reaction                             ΔH (kcal/mol)
C=CNC(=S)NCF + Br → CC(Br)NC(=S)NCF  -16.8
C=CNC(=S)NCl + O → CC(O)NC(=S)NCl    -16.3